Deprotonation enthalpies of C1CCc2nn[nH]c2CC1, computed (gas phase, 298.15 K, from a machine-learned potential, ±0.5 kcal/mol):

| ion formed | atom | deprotonation enthalpy (kcal/mol) |
| --- | --- | --- |
| C1CCc2nn[n-]c2CC1 | N | 343.3 |